## Computed bonds broken and formed (gas phase, 298.15 K, bond dissociation enthalpies in kJ/mol, ±2 kJ/mol)

CCc1ncon1 + chlorine, ClCl -> Clc1ncon1 + chloroethane, CCCl; broken C-C in CCc1ncon1 471.7, Cl-Cl in chlorine, ClCl 242.0; formed C-Cl in Clc1ncon1 414.7, C-Cl in chloroethane, CCCl 354.2; ΔH 713.7 - 768.9 = -55.2 kJ/mol